Conformers (computed, gas phase, atoms numbered as in the SMILES, hydrogens last, ±0.4 kJ/mol):

NCO/C=C\O:

conformer: shape | energy above the lowest (kJ/mol)
- 1: H7-N1-C2-O3 -59°; N1-C2-O3-C4 -70°; C2-O3-C4-C5 136°; C4-C5-O6-H13 2° | 0.00
- 2: H7-N1-C2-O3 -71°; N1-C2-O3-C4 -86°; C2-O3-C4-C5 53°; C4-C5-O6-H13 -3°; hydrogen bond O6-H···N1 1.79 Å | 3.59
- 3: H7-N1-C2-O3 -61°; N1-C2-O3-C4 -180°; C2-O3-C4-C5 179°; C4-C5-O6-H13 0° | 4.23
- 4: H7-N1-C2-O3 -85°; N1-C2-O3-C4 -64°; C2-O3-C4-C5 -147°; C4-C5-O6-H13 1° | 10.64
- 5: H7-N1-C2-O3 -54°; N1-C2-O3-C4 -72°; C2-O3-C4-C5 -1°; C4-C5-O6-H13 -173° | 14.50

CC(C)c1sncc1[C@H](O)c1cccnn1:

- 1: C1-C2-C4-S5 84°; C7-C8-C9-O10 -124°; C8-C9-O10-H26 -139°; C8-C9-C11-C12 -46°; hydrogen bond O10-H···N16 1.97 Å | 0.00
- 2: C1-C2-C4-S5 -71°; C7-C8-C9-O10 -120°; C8-C9-O10-H26 -136°; C8-C9-C11-C12 -50°; hydrogen bond O10-H···N16 1.96 Å | 0.61
- 3: C1-C2-C4-S5 -64°; C7-C8-C9-O10 48°; C8-C9-O10-H26 -139°; C8-C9-C11-C12 -46°; hydrogen bond O10-H···N16 1.97 Å | 6.25
- 4: C1-C2-C4-S5 -45°; C7-C8-C9-O10 8°; C8-C9-O10-H26 173°; C8-C9-C11-C12 64° | 6.79
- 5: C1-C2-C4-S5 -53°; C7-C8-C9-O10 31°; C8-C9-O10-H26 54°; C8-C9-C11-C12 101° | 7.05

Oc1ccc2c(O)c[nH]c2c1:

- 1: H12-O1-C2-C3 -1°; C5-C6-O7-H15 -178° | 0.00
- 2: H12-O1-C2-C3 1°; C5-C6-O7-H15 1° | 0.45
- 3: H12-O1-C2-C3 -180°; C5-C6-O7-H15 -1° | 1.26